Relaxed molecules: computed positions (Å); atoms in no particular order

H1: at (1.829, -2.570, 2.194)
C2: at (-0.234, -1.384, 0.806)
C3: at (-0.818, 0.329, -0.960)
C4: at (-0.722, 1.760, -1.390)
C5: at (0.839, 2.326, 0.477)
H6: at (-1.043, 0.580, 1.111)
C7: at (-0.041, -1.608, 2.274)
C8: at (0.013, 2.658, -0.730)
H9: at (-0.831, -1.247, 2.926)
H10: at (1.113, -2.337, 3.881)
H11: at (1.449, 0.589, 1.612)
H12: at (0.021, 3.684, -1.077)
H13: at (1.726, 0.455, -0.119)
C14: at (1.026, 0.823, 0.635)
F15: at (0.173, -1.771, -3.591)
H16: at (-1.276, 2.046, -2.274)
O17: at (-0.010, -0.489, -1.866)
H18: at (0.577, -1.853, 0.249)
H19: at (-1.848, -0.024, -1.033)
C20: at (-0.305, 0.104, 0.455)
H21: at (0.350, 2.737, 1.367)
F22: at (-1.518, -2.072, -2.290)
H23: at (-1.162, -1.866, 0.486)
H24: at (1.804, 2.829, 0.405)
F25: at (-1.448, -0.347, -3.560)
C26: at (-0.687, -1.150, -2.801)
C27: at (1.023, -2.200, 2.813)

SMILES: C=CC[C@H]1CCC=C[C@H]1OC(F)(F)F

Cl1: at (-2.095, -1.192, 0.247)
C2: at (-0.913, -1.066, -1.038)
C3: at (0.696, 0.515, 1.418)
H4: at (-1.312, -1.455, -1.964)
H5: at (1.701, 0.105, 1.315)
H6: at (0.471, 0.336, -1.993)
O7: at (0.407, -1.403, -0.742)
C8: at (0.220, 0.984, 0.079)
H9: at (0.698, 1.352, 2.109)
O10: at (-0.047, 2.135, -0.182)
C11: at (0.110, -0.022, -1.037)
H12: at (0.064, -0.289, 1.787)

SMILES: CC(=O)[C@H]1O[C@H]1Cl

H1: at (0.812, 2.042, -1.844)
H2: at (0.299, -1.137, -2.730)
C3: at (-0.514, 0.233, 0.855)
C4: at (-0.944, -0.450, 1.751)
H5: at (-1.086, -0.120, -2.290)
H6: at (2.378, -0.894, -1.543)
H7: at (2.506, 0.294, -0.234)
N8: at (-0.001, 0.926, -0.186)
C9: at (1.855, -0.435, -0.708)
H10: at (-0.592, -1.456, -1.223)
C11: at (-1.487, -1.223, 2.863)
H12: at (1.585, -1.207, 0.019)
H13: at (-2.005, -0.555, 3.549)
O14: at (-0.674, 2.972, 0.566)
C15: at (-0.120, 2.319, -0.269)
H16: at (-2.200, -1.968, 2.514)
H17: at (-0.698, -1.729, 3.415)
N18: at (0.673, 0.249, -1.230)
C19: at (-0.236, -0.677, -1.903)
O20: at (0.450, 2.814, -1.370)

SMILES: CC#CN(C(=O)O)N(C)C

C1: at (-1.147, -0.397, -0.296)
H2: at (2.664, -3.805, -2.859)
H3: at (2.800, -1.350, -1.636)
S4: at (-0.403, 3.260, 0.038)
O5: at (-2.729, -0.740, 1.983)
C6: at (-1.707, 0.797, 0.421)
C7: at (-2.555, 0.395, 1.619)
H8: at (1.336, 4.675, 0.994)
C9: at (1.933, -1.971, -1.772)
C10: at (1.008, 2.809, 2.114)
O11: at (-0.179, -2.688, -1.695)
C12: at (0.564, -3.630, -2.332)
C13: at (-0.687, 1.795, 0.887)
H14: at (0.031, -4.502, -2.664)
C15: at (0.668, -1.676, -1.355)
C16: at (1.862, -3.249, -2.409)
H17: at (1.731, 2.918, 2.907)
C18: at (0.139, 1.693, 1.974)
H19: at (0.857, 0.236, -0.411)
C20: at (0.135, -0.534, -0.652)
C21: at (0.823, 3.739, 1.130)
H22: at (-3.012, 1.245, 2.156)
H23: at (-2.408, 1.315, -0.248)
H24: at (0.130, 0.842, 2.639)
H25: at (-1.855, -1.183, -0.528)

SMILES: O=C[C@H](/C=C/c1ccco1)c1cccs1

C1: at (-1.686, 0.921, 2.024)
H2: at (0.553, -1.290, -2.698)
H3: at (-1.970, -1.153, 2.249)
C4: at (-0.092, -0.397, -0.853)
O5: at (-0.893, 1.966, -2.192)
H6: at (-0.998, 1.733, 1.826)
C7: at (0.142, -0.739, 1.807)
H8: at (0.786, 0.137, 1.740)
H9: at (-2.723, 1.177, 2.183)
C10: at (-1.275, -0.344, 2.067)
H11: at (1.570, 0.586, -4.348)
H12: at (1.774, 1.667, -2.927)
H13: at (0.978, 2.268, -4.415)
F14: at (0.020, -2.742, 3.061)
F15: at (0.622, -0.948, 4.092)
F16: at (1.980, -1.909, 2.730)
S17: at (0.295, -1.686, 0.248)
S18: at (-0.468, 0.912, -3.143)
C19: at (0.698, -1.598, 2.929)
H20: at (-0.571, 0.487, -0.442)
C21: at (1.142, 1.405, -3.773)
C22: at (0.118, -0.452, -2.168)

SMILES: C=C[C@H](S/C=C/[S@](C)=O)C(F)(F)F

C1: at (0.069, 3.061, -1.117)
F2: at (-0.291, -3.466, -0.671)
H3: at (1.470, -0.930, 1.571)
B4: at (1.957, 0.792, 0.856)
C5: at (-1.060, -3.030, 0.329)
C6: at (0.012, 2.198, -0.103)
C7: at (0.691, 0.868, -0.120)
O8: at (-1.005, -0.385, -1.804)
H9: at (-0.379, 4.042, -1.046)
F10: at (-0.253, -2.788, 1.371)
H11: at (0.555, 2.798, -2.047)
H12: at (-2.571, -2.129, -0.839)
F13: at (-1.871, -4.028, 0.683)
C14: at (-1.862, -1.818, -0.078)
O15: at (2.174, -0.283, 1.645)
H16: at (2.604, 2.548, 0.348)
H17: at (1.009, 0.645, -1.141)
O18: at (-0.225, -0.179, 0.303)
H19: at (-2.392, -1.461, 0.803)
O20: at (2.861, 1.801, 0.893)
C21: at (-0.997, -0.718, -0.652)
H22: at (-0.497, 2.466, 0.816)

SMILES: C=C[C@H](OC(=O)CC(F)(F)F)B(O)O